## Calculated deprotonation enthalpies (gas phase, 298.15 K, ±2 kJ/mol)

### CS(=O)(=O)CCCO

| ion formed | atom | deprotonation enthalpy (kJ/mol) |
| --- | --- | --- |
| CS(=O)(=O)CCC[O-] | O | 1504 |
| [CH2-]S(=O)(=O)CCCO | C | 1508 |
| CS(=O)(=O)[CH-]CCO | C | 1512 |

### CS(=O)(=O)CCCP(=O)(O)O

| ion formed | atom | deprotonation enthalpy (kJ/mol) |
| --- | --- | --- |
| CS(=O)(=O)CCCP(=O)([O-])O | O | 1345 |
| [CH2-]S(=O)(=O)CCCP(=O)(O)O | C | 1467 |
| CS(=O)(=O)[CH-]CCP(=O)(O)O | C | 1483 |

### CS(=O)(=O)OCCCC=O

| ion formed | atom | deprotonation enthalpy (kJ/mol) |
| --- | --- | --- |
| CS(=O)(=O)OCC[CH-]C=O | C | 1450 |
| [CH2-]S(=O)(=O)OCCCC=O | C | 1505 |

### CS(=O)(=O)OCCCCc1ccccc1

| ion formed | atom | deprotonation enthalpy (kJ/mol) |
| --- | --- | --- |
| [CH2-]S(=O)(=O)OCCCCc1ccccc1 | C | 1503 |